## Computed geometry and vibrations (gas phase, Å, at the energy minimum)

### CC(C)C[Si](C)(C)[C@@H]1[C@H](O)C[C@H]([Si](C)(C)C)O[C@H]1C(F)(F)F, C15H31F3O2Si2

Vibrational wavenumbers, cm⁻¹: 25, 28, 39, 51, 58, 66, 74, 96, 99, 111, 122, 141, 145, 149, 159, 162, 164, 182, 191, 198, 201, 210, 214, 218, 230, 235, 243, 253, 258, 280, 286, 301, 333, 336, 357, 404, 420, 432, 462, 471, 497, 532, 576, 595, 624, 631, 666, 680, 692, 700, 703, 705, 708, 719, 744, 764, 766, 781, 815, 834, 843, 847, 854, 865, 867, 873, 888, 898, 921, 931, 971, 972, 979, 1009, 1050, 1056, 1075, 1110, 1112, 1122, 1150, 1186, 1196, 1204, 1213, 1240, 1253, 1260, 1275, 1284, 1288, 1289, 1290, 1296, 1302, 1322, 1337, 1358, 1369, 1370, 1378, 1390, 1404, 1419, 1422, 1438, 1451, 1457, 1461, 1462, 1464, 1468, 1469, 1471, 1474, 1478, 1479, 1484, 1493, 1499, 1510, 1514, 2993, 3020, 3021, 3022, 3025, 3026, 3026, 3026, 3028, 3029, 3029, 3030, 3058, 3074, 3078, 3092, 3096, 3098, 3102, 3106, 3107, 3108, 3109, 3109, 3111, 3111, 3116, 3117, 3118, 3120, 3791
Zero-point energy: 12.079 eV
Entropy at 298.15 K (vibrations below 60 cm^-1 counted as 60): 770.9 J/(mol K)
Rotational constants (GHz): 0.364, 0.155, 0.142

53
CC(C)C[Si](C)(C)[C@@H]1[C@H](O)C[C@H]([Si](C)(C)C)O[C@H]1C(F)(F)F C15H31F3O2Si2
H -0.0734 -4.6954 -3.3974
H 1.2446 4.9035 -0.2997
C -2.2208 -0.4594 0.2323
C 1.2896 -2.3626 -2.8546
H 1.7417 -1.5888 -2.2323
H 1.7492 2.4536 0.9850
H 0.4434 -4.0645 2.2650
H 0.2000 -0.3839 -0.8367
H 2.4112 0.0273 0.2869
Si 0.7849 -2.4082 0.4763
C 0.1205 -3.0338 2.1066
C 1.2027 1.8066 0.2943
H -2.9615 5.0537 0.7680
H -0.8358 3.5002 3.1484
C -0.3171 4.1990 2.4914
C 2.6483 -2.5691 0.5177
H -0.9035 -3.8199 -0.5965
H 0.5025 -2.4342 2.9340
C 0.3301 -0.5647 0.2362
C 0.1673 5.0115 -0.4330
H 0.7556 4.0869 2.6572
F -2.2856 0.0900 -0.9882
F -3.2958 -0.0516 0.9051
H -2.8917 3.9175 -0.5792
O 1.6410 0.2443 2.1231
C -0.7017 -3.8103 -3.2793
H -0.7143 -1.9593 -2.2287
H -1.0229 -0.6220 1.9363
C -0.9376 -0.1147 0.9739
C 1.4656 0.3566 0.7125
O -0.9437 1.2711 1.2855
H -0.9695 -3.0237 2.1411
C -0.2987 2.0998 0.2907
H -0.0654 4.8033 -1.4784
H 1.9907 -3.1985 -2.9038
H 1.1804 -1.9572 -3.8610
H -3.1559 3.3230 1.0601
H 3.0695 -2.0172 1.3586
Si -0.7806 3.8810 0.7130
H -1.6753 -4.1367 -2.9148
C -2.6180 4.0631 0.4668
H -0.7115 1.8499 -0.6920
C -0.0549 -2.8294 -2.3076
H -0.8390 -3.3611 -4.2635
H 0.9124 0.7214 2.5331
H 3.1271 -2.2227 -0.3985
F -2.3281 -1.7878 0.0722
H 1.6060 1.9834 -0.7049
H 2.9085 -3.6224 0.6426
C 0.0784 -3.4603 -0.9166
H -0.5939 5.2111 2.7903
H -0.0867 6.0550 -0.2402
H 0.7114 -4.3536 -0.9972

### O=C(N[C@@H]1CCCCCN1)N[C@@]12CCS[C@@H]1Nc1[nH]ccc12, C15H23N5OS

Vibrational wavenumbers, cm⁻¹: 27, 28, 38, 63, 65, 87, 117, 131, 168, 187, 201, 211, 223, 248, 283, 305, 328, 339, 347, 362, 378, 399, 420, 446, 463, 480, 513, 531, 538, 567, 593, 618, 658, 665, 679, 698, 704, 741, 756, 771, 779, 788, 798, 828, 846, 856, 861, 868, 888, 912, 923, 955, 985, 994, 1019, 1027, 1031, 1047, 1057, 1067, 1077, 1089, 1097, 1112, 1125, 1142, 1165, 1177, 1188, 1206, 1216, 1228, 1238, 1249, 1250, 1262, 1282, 1292, 1294, 1310, 1330, 1340, 1352, 1367, 1370, 1378, 1389, 1394, 1401, 1404, 1409, 1441, 1473, 1480, 1482, 1490, 1494, 1498, 1500, 1508, 1511, 1520, 1533, 1569, 1647, 1741, 3010, 3013, 3025, 3027, 3037, 3041, 3056, 3065, 3072, 3072, 3074, 3090, 3096, 3121, 3136, 3147, 3249, 3277, 3527, 3530, 3601, 3615, 3693
Zero-point energy: 10.507 eV
Entropy at 298.15 K (vibrations below 60 cm^-1 counted as 60): 606.7 J/(mol K)
Rotational constants (GHz): 0.567, 0.120, 0.112

45
O=C(N[C@@H]1CCCCCN1)N[C@@]12CCS[C@@H]1Nc1[nH]ccc12 C15H23N5OS
H -3.4815 -0.5054 -3.6774
N -1.0907 1.0391 -5.3168
C -1.7512 0.8684 -3.2009
C -0.3008 2.3224 -2.0460
H 0.5177 2.2655 -1.3372
C -2.2079 0.2105 -5.2951
C 1.4658 -2.1393 4.5232
H 3.3758 -2.5735 3.5945
C -0.8389 1.4245 -4.0418
H 0.9017 -1.2283 4.7369
C 0.7110 -2.9876 3.4908
N 0.2059 2.1211 -3.4305
H -2.2207 1.9211 0.0571
H -3.3547 3.8419 -0.9099
H 0.2991 -0.7306 2.4617
H -3.4102 1.1823 -1.0394
H 1.8340 -3.0716 1.7987
C -2.5309 1.8259 -0.9816
N -0.8603 0.0099 -1.1393
C -2.7959 3.1931 -1.5800
H 3.0047 -1.2771 1.2077
H 3.4679 -1.5368 4.9980
S -1.1444 3.9208 -1.8184
C 0.9575 -1.2540 1.7623
H -0.5737 1.2952 -6.1355
C -2.6338 0.0766 -3.9954
C -0.1673 0.0650 0.0474
N 0.4061 -1.1299 0.4141
O -0.0619 1.0815 0.7169
H -2.6096 -0.1871 -6.2090
C 2.8801 -1.7389 4.1013
H 2.3170 0.3373 1.3315
H -0.3611 -2.9165 3.6833
H -0.6038 -0.7284 -1.7732
H 1.4952 -2.7024 5.4582
N 0.9525 -2.6685 2.0869
H 3.9440 -0.1354 3.1390
C 2.3511 -0.6397 1.8131
C -1.3903 1.2066 -1.7873
H -0.0618 -1.9700 0.1131
H 2.3617 0.3036 3.7377
H 0.4216 3.0102 -3.8623
H 0.9814 -4.0366 3.6152
H -3.3145 3.1223 -2.5338
C 2.9140 -0.4871 3.2220

### O=C(N[C@@H]1CCCCCN1)N[C@@]12CCS[C@H]1Nc1[nH]ccc12, C15H23N5OS

Vibrational wavenumbers, cm⁻¹: 19, 36, 51, 70, 82, 91, 126, 135, 158, 170, 201, 218, 240, 260, 278, 292, 306, 339, 371, 372, 404, 429, 435, 448, 472, 496, 499, 534, 546, 602, 625, 632, 661, 682, 685, 710, 713, 726, 744, 766, 784, 794, 823, 834, 847, 860, 864, 890, 910, 922, 950, 966, 971, 988, 1014, 1018, 1044, 1060, 1062, 1069, 1076, 1092, 1104, 1114, 1134, 1140, 1149, 1176, 1192, 1196, 1229, 1236, 1240, 1257, 1265, 1278, 1288, 1297, 1316, 1321, 1326, 1334, 1336, 1367, 1374, 1384, 1394, 1400, 1408, 1424, 1426, 1448, 1457, 1482, 1488, 1488, 1490, 1493, 1499, 1506, 1507, 1510, 1531, 1550, 1588, 1754, 3004, 3014, 3021, 3022, 3024, 3031, 3062, 3064, 3065, 3073, 3075, 3078, 3081, 3082, 3126, 3140, 3261, 3278, 3442, 3444, 3530, 3628, 3692
Zero-point energy: 10.514 eV
Entropy at 298.15 K (vibrations below 60 cm^-1 counted as 60): 598.6 J/(mol K)
Rotational constants (GHz): 0.400, 0.184, 0.166

45
O=C(N[C@@H]1CCCCCN1)N[C@@]12CCS[C@H]1Nc1[nH]ccc12 C15H23N5OS
H 3.9305 -2.3772 0.0404
C 0.6532 -0.5813 1.7210
H 0.8452 3.1557 -0.5161
N -1.0213 -0.2039 -3.0806
O -2.3169 1.3845 1.2705
H 0.3033 -1.3406 1.0128
H -1.5201 3.3650 -0.2597
C -1.2190 2.9869 -1.2340
C -2.3516 -0.2284 -2.5599
C 2.3639 -1.9361 3.1141
H 0.5120 4.1391 -1.9474
H -4.6289 1.0442 -0.5565
N -0.4117 0.3674 1.9840
C -1.2347 0.8885 1.0012
H 3.1347 -0.1104 -0.4886
H 0.2954 0.7789 -0.3022
H 0.2107 -1.9992 3.2497
C 0.3006 3.1932 -1.4570
H -1.7930 3.5020 -2.0035
H -1.2290 1.8017 -3.4367
N -3.4081 -1.0487 -2.7805
H -3.4540 -1.7968 -3.4451
N -0.7205 0.8006 -0.2643
H 1.8449 -1.2878 -0.4901
C 0.9934 -1.2636 3.0501
C 2.5486 -0.7615 0.1612
H -5.4070 -1.0984 -2.0149
H 3.5074 -3.4644 2.1342
H 0.9341 -0.5170 3.8468
C -1.4227 1.4864 -1.3497
C -4.4563 -0.5973 -1.9927
H -0.8908 0.2890 2.8651
C -0.7198 1.1861 -2.6958
H 1.9430 -3.2002 1.4015
H 2.3090 0.6355 1.6701
H 3.1269 -1.1875 3.3414
H -0.4315 -0.8338 -2.5405
N 1.7454 0.0893 1.0313
C -4.0418 0.5021 -1.2756
S 0.9609 1.8172 -2.5176
C 2.7972 -2.6859 1.8523
C -2.6953 0.7456 -1.6589
H 2.3554 -2.6197 3.9640
C 3.4710 -1.7754 0.8287
H 4.2871 -1.2437 1.3274

### Cc1ccc(/C=C/OCCCO)cc1, C12H16O2

Vibrational wavenumbers, cm⁻¹: 8, 28, 35, 62, 92, 104, 138, 180, 191, 272, 289, 325, 364, 370, 413, 420, 465, 484, 510, 523, 631, 652, 723, 794, 808, 819, 845, 851, 888, 917, 929, 956, 964, 982, 983, 1008, 1038, 1064, 1068, 1120, 1132, 1148, 1190, 1205, 1233, 1244, 1253, 1264, 1301, 1309, 1333, 1349, 1367, 1383, 1399, 1418, 1426, 1442, 1455, 1472, 1496, 1502, 1516, 1527, 1555, 1614, 1664, 1696, 2989, 3012, 3038, 3044, 3062, 3099, 3101, 3104, 3127, 3166, 3168, 3183, 3188, 3190, 3205, 3811
Zero-point energy: 6.986 eV
Entropy at 298.15 K (vibrations below 60 cm^-1 counted as 60): 506.3 J/(mol K)
Rotational constants (GHz): 2.674, 0.211, 0.198

30
Cc1ccc(/C=C/OCCCO)cc1 C12H16O2
H -2.9656 4.9814 -2.1007
O 2.0239 -3.7399 2.8385
O 0.7622 -2.1734 0.8423
C -3.3047 4.3940 -1.2497
H -1.5568 3.2117 -2.9748
H 3.5734 -2.5408 2.1556
C -0.7308 1.6431 -1.7745
H 3.5646 -3.6433 -0.1427
H -4.3189 4.0540 -1.4632
C -0.7039 1.0022 -0.5342
H 1.3014 -3.1705 2.5596
C 0.1824 -0.1521 -0.3428
H 2.5515 -1.4275 0.1527
H -0.8533 -1.0599 1.2741
H 1.6315 -2.3964 -1.0145
C -0.0112 -1.0851 0.5973
H -1.4963 1.0732 1.4676
C 2.6746 -3.5550 0.4845
C 1.9283 -2.3195 0.0343
C -1.5597 2.7351 -2.0029
H 3.8290 -4.2847 2.1460
H 1.0085 -0.2390 -1.0352
C -2.3536 2.5980 0.2449
H -2.9724 2.9760 1.0489
C 3.0961 -3.5058 1.9455
H 2.0638 -4.4432 0.3180
C -2.3902 3.2286 -1.0003
H -3.3539 5.0486 -0.3811
H -0.0960 1.2782 -2.5720
C -1.5239 1.5116 0.4791

### Cc1ccc(/C=C\OCCCO)cc1, C12H16O2

Vibrational wavenumbers, cm⁻¹: 14, 17, 40, 64, 88, 107, 131, 141, 214, 266, 289, 321, 359, 387, 415, 446, 461, 479, 510, 566, 646, 694, 722, 752, 766, 831, 839, 855, 862, 917, 927, 932, 968, 996, 1000, 1011, 1038, 1064, 1071, 1118, 1132, 1139, 1150, 1204, 1225, 1229, 1246, 1257, 1287, 1303, 1327, 1347, 1384, 1397, 1415, 1417, 1437, 1445, 1461, 1469, 1496, 1500, 1514, 1526, 1554, 1611, 1662, 1708, 2990, 3010, 3037, 3041, 3062, 3097, 3100, 3103, 3127, 3162, 3166, 3174, 3183, 3189, 3223, 3807
Zero-point energy: 6.983 eV
Entropy at 298.15 K (vibrations below 60 cm^-1 counted as 60): 506.7 J/(mol K)
Rotational constants (GHz): 1.235, 0.348, 0.283

30
Cc1ccc(/C=C\OCCCO)cc1 C12H16O2
H -0.9614 -2.7455 1.4610
C -0.7751 -1.4540 -0.2753
H -3.0888 -2.1610 -2.6693
C 1.4039 2.8095 1.9787
C -1.8568 -0.3899 -4.3347
H -1.3103 -1.0094 -5.0473
H 1.9292 3.7598 1.9022
C -0.4707 -1.8523 1.0984
H 0.6027 2.9341 2.7173
H -1.6136 0.6496 -4.5482
O 0.8682 2.5607 0.6938
C -1.4927 -0.7505 -2.9227
H -2.9200 -0.5375 -4.5161
H 0.8447 -0.0629 -0.5567
H 0.4690 1.6863 0.7128
C -0.3898 -0.1718 -2.2960
C 1.6798 0.4503 2.8696
H 0.1994 0.5635 -2.8292
H 3.0899 1.5213 1.6637
C -1.8738 -2.0427 -0.9117
C -2.2276 -1.6950 -2.2075
C -0.0295 -0.5145 -0.9994
H 0.9562 0.6459 3.6673
H 0.4393 -1.6402 2.9920
H 2.4033 -0.2855 3.2286
C 0.3125 -1.2383 1.9940
H -2.4615 -2.7771 -0.3759
C 2.3663 1.7302 2.4528
H 2.9177 2.1031 3.3192
O 0.9897 -0.0862 1.7388

### CC(C)(C)[C@@H]1C(=O)N[C@@H]1CCl, C8H14ClNO

Vibrational wavenumbers, cm⁻¹: 44, 80, 83, 123, 150, 214, 223, 234, 273, 281, 305, 359, 379, 405, 424, 445, 537, 567, 666, 747, 758, 806, 855, 892, 943, 950, 960, 965, 1021, 1052, 1058, 1078, 1138, 1179, 1196, 1199, 1243, 1262, 1273, 1303, 1316, 1358, 1387, 1403, 1407, 1423, 1434, 1480, 1490, 1491, 1497, 1514, 1516, 1527, 1846, 3028, 3030, 3040, 3047, 3066, 3101, 3104, 3107, 3111, 3115, 3123, 3130, 3191, 3613
Zero-point energy: 5.800 eV
Entropy at 298.15 K (vibrations below 60 cm^-1 counted as 60): 456.4 J/(mol K)
Rotational constants (GHz): 1.438, 0.627, 0.495

25
CC(C)(C)[C@@H]1C(=O)N[C@@H]1CCl C8H14ClNO
H -0.2810 -2.5048 1.3861
H -2.3845 0.8229 1.0940
H -0.0948 3.1412 -1.3061
H -1.3642 -2.1327 0.0444
H 0.7387 0.4568 1.8088
C 0.4257 -0.9054 0.1198
H -1.2932 -1.0681 1.4540
C -1.1243 1.2739 -0.5956
H -0.8467 1.6095 1.5292
C -0.6982 -1.6933 0.7887
Cl -2.4515 3.1481 0.8002
H 1.7372 -0.9864 1.8248
H -1.9735 1.2685 -1.2818
H 1.7812 -2.5883 -0.0034
C 1.3081 -1.8725 -0.6764
C 0.8057 1.1785 -1.4159
N -0.0577 2.1716 -1.0355
O 1.8845 1.2001 -1.9481
H -0.5406 -0.4906 -1.7454
C 1.2996 -0.2275 1.1753
C -1.6390 1.5519 0.7932
H 2.1148 0.3263 0.7096
H 0.7140 -2.4307 -1.4014
H 2.0858 -1.3315 -1.2144
C -0.1462 0.0828 -0.9041